Bonds broken and formed, calculated (gas phase, 298.15 K, bond dissociation enthalpies in kJ/mol, ±2 kJ/mol)

C=C(C)C=CC(=C)[SiH3] + C (methane) → C[SiH3] + C=CC=CC(=C)C: ΔH 4.6 kJ/mol
  broken: Si-C in C=C(C)C=CC(=C)[SiH3] 352.2, C-H in C (methane) 438.0
  formed: Si-C in C[SiH3] 371.7, C-H in C=CC=CC(=C)C 413.9

C=CC(CO)CCCO + Br (hydrogen bromide) → OCCCC(Br)CO + C=C (ethylene): ΔH 9.1 kJ/mol
  broken: C-C in C=CC(CO)CCCO 407.2, Br-H in Br (hydrogen bromide) 364.7
  formed: C-Br in OCCCC(Br)CO 300.7, C-H in C=C (ethylene) 462.1